## Geometry and vibrations, computed (isolated molecules, Å, at the energy minimum)

### CC(C)C1=CCCS1(=O)=O, C7H12O2S

22
C7H12O2S
C 0.61 1.47 2.14
C 0.53 -1.60 -1.83
H -2.09 0.66 -1.49
H -2.11 -1.07 -1.17
H 0.34 0.53 -2.03
C -1.62 -0.28 -1.74
S -0.32 1.64 0.62
H 0.37 -1.79 -2.90
H 1.56 1.97 1.98
C -0.12 -0.28 -1.44
H -1.78 -0.48 -2.80
H 1.75 -0.25 2.80
H 1.60 -1.60 -1.64
H 0.02 -0.44 3.00
C 0.68 -0.68 0.98
H 0.05 1.97 2.93
O -1.72 1.65 0.93
C 0.14 0.05 -0.00
C 0.79 -0.04 2.34
O 0.22 2.68 -0.20
H 0.07 -2.43 -1.28
H 1.01 -1.69 0.83

Frequencies (harmonic, cm-1): 38, 87, 145, 166, 234, 241, 275, 298, 306, 321, 397, 419, 516, 553, 612, 641, 679, 747, 836, 869, 904, 933, 941, 982, 1003, 1046, 1074, 1129, 1140, 1153, 1174, 1209, 1229, 1278, 1309, 1338, 1344, 1362, 1383, 1408, 1427, 1463, 1494, 1495, 1500, 1512, 1518, 1695, 3031, 3035, 3041, 3056, 3093, 3105, 3109, 3116, 3122, 3136, 3166, 3193
Zero-point energy: 484.6 kJ/mol
Entropy at 298.15 K (vibrations below 60 cm^-1 counted as 60): 417.1 J/(mol K)
Rotational constants (GHz): 1.735, 1.036, 0.803

### CN(C)C1=CCCS1(=O)=O, C6H11NO2S

21
C6H11NO2S
H 1.47 0.49 1.57
H -2.84 0.96 1.64
C 0.47 -0.45 -2.31
H -0.71 1.97 2.15
N 0.87 -0.68 -0.93
C 2.30 -0.60 -0.70
O -1.96 1.19 -0.92
H 2.81 -1.16 -1.48
C -1.98 0.30 1.57
H -2.21 -0.67 2.00
H 2.54 -1.05 0.26
S -1.66 0.01 -0.16
H 0.65 0.58 -2.63
H -0.58 -0.68 -2.44
H -0.54 0.54 3.16
H 1.05 -1.12 -2.94
C 0.10 -0.11 0.06
O -2.22 -1.24 -0.58
H 2.67 0.44 -0.71
C 0.45 0.39 1.25
C -0.68 0.88 2.13

Frequencies (harmonic, cm-1): 74, 90, 148, 183, 223, 228, 258, 280, 321, 334, 373, 433, 534, 553, 612, 627, 676, 745, 798, 864, 942, 948, 1003, 1063, 1087, 1127, 1140, 1151, 1174, 1189, 1219, 1250, 1287, 1334, 1344, 1365, 1386, 1451, 1460, 1479, 1497, 1501, 1504, 1515, 1524, 1684, 2982, 3009, 3049, 3088, 3089, 3096, 3108, 3139, 3155, 3162, 3210
Zero-point energy: 455.0 kJ/mol
Entropy at 298.15 K (vibrations below 60 cm^-1 counted as 60): 414.1 J/(mol K)
Rotational constants (GHz): 1.761, 1.123, 0.817

### COC(=O)C1=CCCS1(=O)=O, C6H8O4S

19
C6H8O4S
H -0.01 1.62 -1.87
O 1.31 -0.79 1.79
H -3.12 -0.83 2.57
S 1.04 -0.99 0.40
H 1.76 -0.24 -2.64
H -3.05 0.93 2.26
C -0.02 0.27 -0.25
H 2.98 -1.35 -0.89
H -3.77 -0.14 1.05
C -3.01 -0.06 1.82
C 1.87 0.36 -1.74
O -1.71 -0.29 1.24
C 2.44 -0.46 -0.59
H 2.53 1.20 -1.99
C 0.52 0.85 -1.32
O -2.05 1.48 -0.12
H 3.06 0.15 0.07
C -1.37 0.57 0.28
O 0.59 -2.27 -0.07

Frequencies (harmonic, cm-1): 49, 72, 106, 112, 145, 200, 247, 282, 308, 333, 362, 450, 502, 537, 607, 661, 736, 764, 792, 858, 900, 932, 990, 1008, 1053, 1107, 1151, 1180, 1186, 1217, 1233, 1279, 1298, 1332, 1346, 1384, 1463, 1479, 1487, 1498, 1506, 1690, 1785, 3057, 3071, 3095, 3107, 3154, 3167, 3192, 3204
Zero-point energy: 374.9 kJ/mol
Entropy at 298.15 K (vibrations below 60 cm^-1 counted as 60): 432.9 J/(mol K)
Rotational constants (GHz): 1.697, 0.804, 0.619

### COCC1=CCCS1(=O)=O, C6H10O3S

20
C6H10O3S
H -0.19 -0.56 -2.00
O 2.73 -0.44 -0.04
H -1.56 0.52 1.14
H 0.05 1.64 2.81
H 2.32 2.43 1.36
H 2.20 0.86 2.19
S 1.81 0.65 -0.10
C 1.74 1.52 1.46
C -2.18 -2.18 -1.62
C 0.25 1.73 1.75
H -1.63 -3.12 -1.54
H -2.12 -1.83 -2.66
C -0.51 0.71 0.95
O -1.68 -1.21 -0.73
C -0.32 -0.94 -0.98
H -3.22 -2.35 -1.36
H -0.06 2.74 1.45
O 1.92 1.60 -1.18
C 0.15 0.08 -0.01
H 0.29 -1.85 -0.89

Frequencies (harmonic, cm-1): 57, 74, 88, 118, 190, 230, 247, 274, 310, 340, 415, 507, 527, 591, 643, 738, 770, 845, 878, 930, 1001, 1008, 1047, 1053, 1128, 1149, 1169, 1184, 1188, 1222, 1243, 1268, 1278, 1308, 1339, 1367, 1432, 1463, 1483, 1495, 1501, 1508, 1523, 1713, 2982, 3004, 3016, 3057, 3063, 3094, 3105, 3150, 3166, 3212
Zero-point energy: 422.8 kJ/mol
Entropy at 298.15 K (vibrations below 60 cm^-1 counted as 60): 424.5 J/(mol K)
Rotational constants (GHz): 2.067, 0.776, 0.644

### C[Si](C)(C)C1=CCCS1(=O)=O, C7H14O2SSi

25
C7H14O2SSi
H 1.96 1.48 -1.38
H -2.36 -2.10 -2.35
Si 1.08 0.54 0.71
H -3.15 -1.61 -0.13
H -2.06 0.52 1.08
H 2.69 2.28 0.02
H 1.89 -1.65 1.53
C -1.74 -0.04 0.21
H 3.22 -0.49 1.38
H 0.11 0.45 2.99
H -2.18 -0.36 -2.71
O 0.46 -0.57 -2.56
C 2.30 -0.85 0.91
S -0.33 -1.20 -1.54
H 1.38 1.67 2.88
C -2.08 -1.13 -1.95
H 1.05 2.70 -0.49
H 2.56 -1.27 -0.06
H -3.62 -0.08 -0.84
C 1.76 1.88 -0.39
C 0.53 1.23 2.35
O 0.00 -2.53 -1.13
C -2.77 -0.73 -0.65
H -0.22 2.01 2.23
C -0.45 -0.16 -0.12

Frequencies (harmonic, cm-1): 23, 72, 99, 104, 152, 167, 171, 175, 182, 196, 223, 243, 257, 313, 351, 435, 487, 548, 606, 638, 659, 684, 710, 714, 737, 771, 779, 821, 864, 872, 874, 883, 928, 997, 1016, 1045, 1140, 1166, 1218, 1273, 1288, 1292, 1298, 1301, 1334, 1359, 1454, 1458, 1461, 1462, 1467, 1470, 1478, 1489, 1642, 3029, 3030, 3032, 3054, 3093, 3103, 3111, 3114, 3116, 3118, 3122, 3124, 3166, 3174
Zero-point energy: 527.7 kJ/mol
Entropy at 298.15 K (vibrations below 60 cm^-1 counted as 60): 488.7 J/(mol K)
Rotational constants (GHz): 1.300, 0.664, 0.570